# Computed proton affinities (isolated molecules, 298.15 K, machine-learned potential, ±0.6 kcal/mol)

## c1ccc(Oc2cnnc3ncoc23)nc1

ion formed	atom	proton affinity (kcal/mol)
c1ccc(Oc2cn[nH+]c3ncoc23)nc1	N	226.7
c1ccc(Oc2c[nH+]nc3ncoc23)nc1	N	225.8
c1ccc(Oc2cnnc3ncoc23)[nH+]c1	N	212.6
c1ccc(Oc2cnnc3[nH+]coc23)nc1	N	208.2
c1ccc([OH+]c2cnnc3ncoc23)nc1	O	170.9

## COS(=O)(=O)c1cccc(CN)c1

ion formed	atom	proton affinity (kcal/mol)
COS(=O)(=O)c1cccc(C[NH3+])c1	N	215.1
COS(=O)(=[OH+])c1cccc(CN)c1	O	197.8
C[OH+]S(=O)(=O)c1cccc(CN)c1	O	186.2

## CC(=O)C1CCCCC1P(C)C

ion formed	atom	proton affinity (kcal/mol)
CC(=O)C1CCCCC1[PH+](C)C	P	239.4

## Cc1c[nH]c(N(C)C)n1

ion formed	atom	proton affinity (kcal/mol)
Cc1c[nH]c(N(C)C)[nH+]1	N	239.8
Cc1c[nH]c([NH+](C)C)n1	N	217.9

## C=Cc1nnncc1C(C)(C)CCCc1cc2ncnnc2nn1

ion formed	atom	proton affinity (kcal/mol)
C=Cc1n[nH+]ncc1C(C)(C)CCCc1cc2ncnnc2nn1	N	227.7
C=Cc1[nH+]nncc1C(C)(C)CCCc1cc2ncnnc2nn1	N	225.3
C=Cc1nn[nH+]cc1C(C)(C)CCCc1cc2ncnnc2nn1	N	223.4
C=Cc1nnncc1C(C)(C)CCCc1cc2ncnnc2[nH+]n1	N	220.6
C=Cc1nnncc1C(C)(C)CCCc1cc2ncnnc2n[nH+]1	N	218.5
C=Cc1nnncc1C(C)(C)CCCc1cc2nc[nH+]nc2nn1	N	217.3
C=Cc1nnncc1C(C)(C)CCCc1cc2ncn[nH+]c2nn1	N	216.3
C=Cc1nnncc1C(C)(C)CCCc1cc2[nH+]cnnc2nn1	N	213.1

## Cc1cc(C2CC2)[nH]n1

ion formed	atom	proton affinity (kcal/mol)
Cc1cc(C2CC2)[nH][nH+]1	N	225.7

## CN(C)COC(=O)c1cccc(Br)c1

ion formed	atom	proton affinity (kcal/mol)
C[NH+](C)COC(=O)c1cccc(Br)c1	N	225.5